**Computed enthalpies of isomers of C16H20FN3O3S (gas phase, 298.15 K, ±0.3 kcal/mol)**

isomer	relative enthalpy (kcal/mol)
NNC[C@@H]1c2cc(OCCS)ccc2C[C@@H](F)[C@H]1Oc1ccno1	0.0
NNC[C@@H]1c2cc(OCCS)ccc2C[C@H](F)[C@H]1Oc1ccno1	2.0
NNC[C@@H]1c2cc(OCCS)ccc2C[C@@H](F)[C@@H]1Oc1ccno1	2.0
NNC[C@@H]1c2cc(OCCS)ccc2C[C@H](F)[C@@H]1Oc1ccno1	2.4